Computed bond dissociation enthalpy by substituent (gas phase, 298.15 K, ±0.5 kcal/mol)

substituent,molecule,product,bond dissociation enthalpy (kcal/mol)
tert-butyl,CC(C)(C)c1cccc(C(=O)NCC(F)(F)F)c1,CC(C)(C)c1[c]c(C(=O)NCC(F)(F)F)ccc1 + [H],109.4
acetamido,CC(=O)Nc1cccc(C(=O)NCC(F)(F)F)c1,CC(=O)Nc1[c]c(C(=O)NCC(F)(F)F)ccc1 + [H],110.0
dimethylamino,CN(C)c1cccc(C(=O)NCC(F)(F)F)c1,CN(C)c1[c]c(C(=O)NCC(F)(F)F)ccc1 + [H],110.3
vinyl,C=Cc1cccc(C(=O)NCC(F)(F)F)c1,C=Cc1[c]c(C(=O)NCC(F)(F)F)ccc1 + [H],110.4
carbamoyl,NC(=O)c1cccc(C(=O)NCC(F)(F)F)c1,NC(=O)c1[c]c(C(=O)NCC(F)(F)F)ccc1 + [H],110.5
acetyl,CC(=O)c1cccc(C(=O)NCC(F)(F)F)c1,CC(=O)c1[c]c(C(=O)NCC(F)(F)F)ccc1 + [H],110.6
ethyl,CCc1cccc(C(=O)NCC(F)(F)F)c1,CCc1[c]c(C(=O)NCC(F)(F)F)ccc1 + [H],110.7
acetoxy,CC(=O)Oc1cccc(C(=O)NCC(F)(F)F)c1,CC(=O)Oc1[c]c(C(=O)NCC(F)(F)F)ccc1 + [H],110.7
H,O=C(NCC(F)(F)F)c1ccccc1,O=C(NCC(F)(F)F)c1[c]cccc1 + [H],110.7
methylthio,CSc1cccc(C(=O)NCC(F)(F)F)c1,CSc1[c]c(C(=O)NCC(F)(F)F)ccc1 + [H],111.0
aminomethyl,NCc1cccc(C(=O)NCC(F)(F)F)c1,NCc1[c]c(C(=O)NCC(F)(F)F)ccc1 + [H],111.4
methoxy,COc1cccc(C(=O)NCC(F)(F)F)c1,COc1[c]c(C(=O)NCC(F)(F)F)ccc1 + [H],111.8
ethynyl,C#Cc1cccc(C(=O)NCC(F)(F)F)c1,C#Cc1[c]c(C(=O)NCC(F)(F)F)ccc1 + [H],112.0
amino,Nc1cccc(C(=O)NCC(F)(F)F)c1,Nc1[c]c(C(=O)NCC(F)(F)F)ccc1 + [H],112.2
chloro,O=C(NCC(F)(F)F)c1cccc(Cl)c1,O=C(NCC(F)(F)F)c1[c]c(Cl)ccc1 + [H],112.5
cyano,N#Cc1cccc(C(=O)NCC(F)(F)F)c1,N#Cc1[c]c(C(=O)NCC(F)(F)F)ccc1 + [H],112.6
hydroxy,O=C(NCC(F)(F)F)c1cccc(O)c1,O=C(NCC(F)(F)F)c1[c]c(O)ccc1 + [H],112.7
formyl,O=Cc1cccc(C(=O)NCC(F)(F)F)c1,O=Cc1[c]c(C(=O)NCC(F)(F)F)ccc1 + [H],112.9
nitro,O=C(NCC(F)(F)F)c1cccc([N+](=O)[O-])c1,O=C(NCC(F)(F)F)c1[c]c([N+](=O)[O-])ccc1 + [H],113.5
fluoro,O=C(NCC(F)(F)F)c1cccc(F)c1,O=C(NCC(F)(F)F)c1[c]c(F)ccc1 + [H],113.7

substituent,molecule,product,bond dissociation enthalpy (kcal/mol)
amino,Nc1ccc(Cl)[nH]1,Nc1c[c]c(Cl)[nH]1 + [H],120.3
methoxy,COc1ccc(Cl)[nH]1,COc1c[c]c(Cl)[nH]1 + [H],120.5
benzyl,Clc1ccc(Cc2ccccc2)[nH]1,Clc1[c]cc(Cc2ccccc2)[nH]1 + [H],120.5
tert-butyl,CC(C)(C)c1ccc(Cl)[nH]1,CC(C)(C)c1c[c]c(Cl)[nH]1 + [H],120.5
isopropyl,CC(C)c1ccc(Cl)[nH]1,CC(C)c1c[c]c(Cl)[nH]1 + [H],120.6
hydroxy,Oc1ccc(Cl)[nH]1,Oc1c[c]c(Cl)[nH]1 + [H],120.6
methyl,Cc1ccc(Cl)[nH]1,Cc1c[c]c(Cl)[nH]1 + [H],120.6
hydroxymethyl,OCc1ccc(Cl)[nH]1,OCc1c[c]c(Cl)[nH]1 + [H],120.7
fluoro,Fc1ccc(Cl)[nH]1,Fc1c[c]c(Cl)[nH]1 + [H],120.8
acetamido,CC(=O)Nc1ccc(Cl)[nH]1,CC(=O)Nc1c[c]c(Cl)[nH]1 + [H],120.8
chloro,Clc1ccc(Cl)[nH]1,Clc1[c]cc(Cl)[nH]1 + [H],120.8
vinyl,C=Cc1ccc(Cl)[nH]1,C=Cc1c[c]c(Cl)[nH]1 + [H],120.8
acetoxy,CC(=O)Oc1ccc(Cl)[nH]1,CC(=O)Oc1c[c]c(Cl)[nH]1 + [H],120.9
methoxycarbonyl,COC(=O)c1ccc(Cl)[nH]1,COC(=O)c1c[c]c(Cl)[nH]1 + [H],120.9
ethynyl,C#Cc1ccc(Cl)[nH]1,C#Cc1c[c]c(Cl)[nH]1 + [H],121.0
carboxy,O=C(O)c1ccc(Cl)[nH]1,O=C(O)c1c[c]c(Cl)[nH]1 + [H],121.0
methylsulfonyl,CS(=O)(=O)c1ccc(Cl)[nH]1,CS(=O)(=O)c1c[c]c(Cl)[nH]1 + [H],121.0
trifluoromethyl,FC(F)(F)c1ccc(Cl)[nH]1,FC(F)(F)c1c[c]c(Cl)[nH]1 + [H],121.3
nitro,O=[N+]([O-])c1ccc(Cl)[nH]1,O=[N+]([O-])c1c[c]c(Cl)[nH]1 + [H],121.4
cyano,N#Cc1ccc(Cl)[nH]1,N#Cc1c[c]c(Cl)[nH]1 + [H],121.5

substituent,molecule,product,bond dissociation enthalpy (kcal/mol)
hydroxy,NC(=O)CC(O)CO,NC(=O)CC([O])CO + [H],107.5
benzyl,NC(=O)CC(O)CCc1ccccc1,NC(=O)CC([O])CCc1ccccc1 + [H],107.6
phenyl,NC(=O)CC(O)Cc1ccccc1,NC(=O)CC([O])Cc1ccccc1 + [H],107.6
amino,NCC(O)CC(N)=O,NCC([O])CC(N)=O + [H],107.8
dimethylamino,CN(C)CC(O)CC(N)=O,CN(C)CC([O])CC(N)=O + [H],108.2
mercapto,NC(=O)CC(O)CS,NC(=O)CC([O])CS + [H],108.4
H,CC(O)CC(N)=O,CC([O])CC(N)=O + [H],108.5
acetyl,CC(=O)CC(O)CC(N)=O,CC(=O)CC([O])CC(N)=O + [H],108.7
vinyl,C=CCC(O)CC(N)=O,C=CCC([O])CC(N)=O + [H],108.8
formyl,NC(=O)CC(O)CC=O,NC(=O)CC([O])CC=O + [H],108.9
methylsulfonyl,CS(=O)(=O)CC(O)CC(N)=O,CS(=O)(=O)CC([O])CC(N)=O + [H],109.1
methoxy,COCC(O)CC(N)=O,COCC([O])CC(N)=O + [H],109.3
cyano,N#CCC(O)CC(N)=O,N#CCC([O])CC(N)=O + [H],109.7
chloro,NC(=O)CC(O)CCl,NC(=O)CC([O])CCl + [H],109.7
acetoxy,CC(=O)OCC(O)CC(N)=O,CC(=O)OCC([O])CC(N)=O + [H],109.9
ethynyl,C#CCC(O)CC(N)=O,C#CCC([O])CC(N)=O + [H],109.9
carboxy,NC(=O)CC(O)CC(=O)O,NC(=O)CC([O])CC(=O)O + [H],109.9
methoxycarbonyl,COC(=O)CC(O)CC(N)=O,COC(=O)CC([O])CC(N)=O + [H],110.2
nitro,NC(=O)CC(O)C[N+](=O)[O-],NC(=O)CC([O])C[N+](=O)[O-] + [H],110.3
acetamido,CC(=O)NCC(O)CC(N)=O,CC(=O)NCC([O])CC(N)=O + [H],110.9